## Bond lengths and angles of C#CC[C@H](C=C)C[C@H](C=C)C(=C)C, calculated (gas phase, atoms numbered as in the SMILES, hydrogens last)

bond: length (Å)
C1#C2: 1.206
C2-C3: 1.463
C3-C4: 1.540
C4-C5: 1.499
C5=C6: 1.332
C4-C7: 1.531
C7-C8: 1.529
C8-C9: 1.505
C9=C10: 1.332
C8-C11: 1.518
C11=C12: 1.335
C11-C13: 1.499
C1-H14: 1.061
C3-H15: 1.091
C3-H16: 1.092
C4-H17: 1.092
C5-H18: 1.086
C6-H19: 1.083
C6-H20: 1.081
C7-H21: 1.092
C7-H22: 1.094
C8-H23: 1.094
C9-H24: 1.086
C10-H25: 1.081
C10-H26: 1.083
C12-H27: 1.081
C12-H28: 1.081
C13-H29: 1.091
C13-H30: 1.092
C13-H31: 1.088

angle: value (degrees)
C1-C2-C3: 178.8
C2-C3-C4: 113.4
C3-C4-C5: 110.9
C3-C4-C7: 110.6
C5-C4-C7: 111.4
C4-C5-C6: 124.1
C4-C7-C8: 113.9
C7-C8-C9: 110.2
C7-C8-C11: 114.9
C9-C8-C11: 108.4
C8-C9-C10: 124.7
C8-C11-C12: 123.4
C8-C11-C13: 114.7
C12-C11-C13: 121.8